**Calculated conformers (isolated molecules, atoms numbered as in the SMILES, hydrogens last, machine-learned potential, ±0.004 eV)**

**COC(=O)/C=C\C=N/CC(=O)O**

conformer: shape | ΔE (eV)
1: C1-O2-C3-O4 0°; O2-C3-C5-C6 -179°; C5-C6-C7-N8 -180°; C7-N8-C9-C10 180°; N8-C9-C10-O11 -180°; hydrogen bond O12-H···N8 1.91 Å | 0.000
2: C1-O2-C3-O4 0°; O2-C3-C5-C6 -5°; C5-C6-C7-N8 179°; C7-N8-C9-C10 180°; N8-C9-C10-O11 -180°; hydrogen bond O12-H···N8 1.92 Å | 0.070
3: C1-O2-C3-O4 0°; O2-C3-C5-C6 -176°; C5-C6-C7-N8 -176°; C7-N8-C9-C10 -78°; N8-C9-C10-O11 28° | 0.104

**COC(=O)/C=C\C=N\CC(=O)O**

1: C1-O2-C3-O4 0°; O2-C3-C5-C6 -180°; C5-C6-C7-N8 180°; C7-N8-C9-C10 -180°; N8-C9-C10-O11 -180°; hydrogen bond O12-H···N8 1.93 Å | 0.000
2: C1-O2-C3-O4 0°; O2-C3-C5-C6 -176°; C5-C6-C7-N8 -180°; C7-N8-C9-C10 110°; N8-C9-C10-O11 -23° | 0.039
3: C1-O2-C3-O4 -1°; O2-C3-C5-C6 -175°; C5-C6-C7-N8 179°; C7-N8-C9-C10 102°; N8-C9-C10-O11 -24° | 0.041
4: C1-O2-C3-O4 0°; O2-C3-C5-C6 176°; C5-C6-C7-N8 -180°; C7-N8-C9-C10 -119°; N8-C9-C10-O11 -137° | 0.054

**COC(=O)/C=C/C=N/F**

1: C1-O2-C3-O4 0°; O2-C3-C5-C6 -180°; C5-C6-C7-N8 180° | 0.000
2: C1-O2-C3-O4 0°; O2-C3-C5-C6 0°; C5-C6-C7-N8 -180° | 0.019
3: C1-O2-C3-O4 0°; O2-C3-C5-C6 -180°; C5-C6-C7-N8 -1° | 0.120
4: C1-O2-C3-O4 0°; O2-C3-C5-C6 -1°; C5-C6-C7-N8 1° | 0.160

**COC(=O)/C=C/C=N\F**

1: C1-O2-C3-O4 0°; O2-C3-C5-C6 180°; C5-C6-C7-N8 -180° | 0.000
2: C1-O2-C3-O4 0°; O2-C3-C5-C6 0°; C5-C6-C7-N8 -180° | 0.014
3: C1-O2-C3-O4 0°; O2-C3-C5-C6 -180°; C5-C6-C7-N8 0° | 0.104
4: C1-O2-C3-O4 -1°; O2-C3-C5-C6 1°; C5-C6-C7-N8 3° | 0.152